Enthalpies of isomers of C7H10FNO, calculated (gas phase, 298.15 K, from a machine-learned potential, ±0.8 kJ/mol):

isomer	ΔH relative to the lowest isomer listed (kJ/mol)
C=C/C=C(\CF)C(=O)CN	0.0
C=C/C=C(/CF)C(=O)CN	1.8